Conformers, computed (isolated molecules, atoms numbered as in the SMILES, hydrogens last, machine-learned potential, ±0.1 kcal/mol):

C=C[C@@H](NC(C)=O)OC(=O)CS

conformer,shape,relative energy (kcal/mol)
1,C1-C2-C3-N4 21°; C2-C3-N4-C5 -139°; C3-N4-C5-C6 -176°; C2-C3-O8-C9 -69°; C3-O8-C9-O10 -3°,0.00
2,C1-C2-C3-N4 22°; C2-C3-N4-C5 -141°; C3-N4-C5-C6 -177°; C2-C3-O8-C9 -70°; C3-O8-C9-O10 0°,0.07
3,C1-C2-C3-N4 -118°; C2-C3-N4-C5 -160°; C3-N4-C5-C6 -173°; C2-C3-O8-C9 93°; C3-O8-C9-O10 -6°,0.20
4,C1-C2-C3-N4 133°; C2-C3-N4-C5 -163°; C3-N4-C5-C6 -175°; C2-C3-O8-C9 91°; C3-O8-C9-O10 -5°,0.60
5,C1-C2-C3-N4 134°; C2-C3-N4-C5 -165°; C3-N4-C5-C6 13°; C2-C3-O8-C9 86°; C3-O8-C9-O10 3°,1.63

C#C/C=C\[C@@H](CC(C)=O)OC=C

conformer,shape,relative energy (kcal/mol)
1,C3-C4-C5-C6 82°; C4-C5-C6-C7 59°; C5-C6-C7-C8 163°; C4-C5-O10-C11 71°; C5-O10-C11-C12 0°,0.00
2,C3-C4-C5-C6 109°; C4-C5-C6-C7 -69°; C5-C6-C7-C8 114°; C4-C5-O10-C11 76°; C5-O10-C11-C12 1°,0.17
3,C3-C4-C5-C6 96°; C4-C5-C6-C7 -85°; C5-C6-C7-C8 110°; C4-C5-O10-C11 161°; C5-O10-C11-C12 0°,0.27
4,C3-C4-C5-C6 118°; C4-C5-C6-C7 -179°; C5-C6-C7-C8 -112°; C4-C5-O10-C11 73°; C5-O10-C11-C12 -168°,0.28
5,C3-C4-C5-C6 125°; C4-C5-C6-C7 64°; C5-C6-C7-C8 101°; C4-C5-O10-C11 70°; C5-O10-C11-C12 -171°,0.77

OC[P@@H]Cl

conformer,shape,relative energy (kcal/mol)
1,H5-O1-C2-P3 54°; O1-C2-P3-Cl4 -52°,0.00
2,H5-O1-C2-P3 -65°; O1-C2-P3-Cl4 70°,1.37
3,H5-O1-C2-P3 -72°; O1-C2-P3-Cl4 -173°,2.28
4,H5-O1-C2-P3 168°; O1-C2-P3-Cl4 -58°,2.77
5,H5-O1-C2-P3 -171°; O1-C2-P3-Cl4 84°,3.11

NC[C@@H]1C=CCC[C@@H]1c1ccc(N)cc1

conformer,shape,relative energy (kcal/mol)
1,H16-N1-C2-C3 170°; N1-C2-C3-C4 -178°; C7-C8-C9-C10 -80°; C11-C12-N13-H30 -28°,0.00
2,H16-N1-C2-C3 -70°; N1-C2-C3-C4 -147°; C7-C8-C9-C10 -26°; C11-C12-N13-H30 157°,0.31
3,H16-N1-C2-C3 -170°; N1-C2-C3-C4 -55°; C7-C8-C9-C10 157°; C11-C12-N13-H30 -155°,0.44
4,H16-N1-C2-C3 59°; N1-C2-C3-C4 -57°; C7-C8-C9-C10 156°; C11-C12-N13-H30 -155°,0.85
5,H16-N1-C2-C3 174°; N1-C2-C3-C4 -65°; C7-C8-C9-C10 -79°; C11-C12-N13-H30 -27°,0.88

N#CC=C=COc1ccccc1

conformer,shape,relative energy (kcal/mol)
1,C4-C5-O6-C7 -9°; C5-O6-C7-C8 121°,0.00
2,C4-C5-O6-C7 7°; C5-O6-C7-C8 66°,0.00
3,C4-C5-O6-C7 -149°; C5-O6-C7-C8 28°,1.03
4,C4-C5-O6-C7 -150°; C5-O6-C7-C8 -155°,1.20

CC(=O)Nc1cc(N)cc(Br)c1

conformer,shape,relative energy (kcal/mol)
1,C1-C2-N4-C5 -176°; C2-N4-C5-C6 -5°; C6-C7-N8-H18 24°,0.00
2,C1-C2-N4-C5 177°; C2-N4-C5-C6 -176°; C6-C7-N8-H18 28°,1.14
3,C1-C2-N4-C5 -3°; C2-N4-C5-C6 49°; C6-C7-N8-H18 -160°,3.31
4,C1-C2-N4-C5 1°; C2-N4-C5-C6 179°; C6-C7-N8-H18 158°,4.12